Calculated reaction energies (isolated molecules, 298.15 K, machine-learned potential, ±3 kJ/mol)

reaction: ΔH (kJ/mol); ΔG (kJ/mol)
Cc1ccnn1CCc1cncc(Cl)c1 + hydrogen chloride (Cl) → Cc1ccnn1CCc1cccnc1 + chlorine (ClCl): 120.7; 117.4
CC(CCl)(CC=NO)C1CCC1CCc1c[nH]nn1 + hydrogen chloride (Cl) → CC(C)(CC=NO)C1CCC1CCc1c[nH]nn1 + chlorine (ClCl): 104.1; 107.0
methanol (CO) + NCCOC(=O)C(O)C(=O)O → COC(=O)C(O)C(=O)OCCN + water (O): -10.5; -6.9
C=Cc1ccc(Cl)cc1C#N + hydrogen chloride (Cl) → C=Cc1ccccc1C#N + chlorine (ClCl): 117.9; 115.6
CCc1cncc(Cl)c1N(C)C + hydrogen chloride (Cl) → CCc1cnccc1N(C)C + chlorine (ClCl): 108.9; 108.2
O=CCc1nc(F)[nH]c1Cl + hydrogen chloride (Cl) → O=CCc1c[nH]c(F)n1 + chlorine (ClCl): 103.8; 104.1